Calculated binding of pairs of molecules (gas phase, best geometry found, against the relaxed molecules far apart, ±0.1 kcal/mol):

pair	energy gained on contact (kcal/mol)
C[SiH2]CF with N#Cc1ccccc1	5.0
[C-]#[N+]CC1CC1 with CBr	4.3